# Electron affinities of radicals, calculated (isolated molecules, 298.15 K, ±0.5 kcal/mol)

| radical | anion | electron affinity (kcal/mol) |
| --- | --- | --- |
| [NH]C1CCN(C2CC2)C1 | [NH-]C1CCN(C2CC2)C1 | 20.7 |